Conformers of CN[C@@H]1C[C@H]2CCCCSC[C@@H]2C[C@H]1Br (calculated, gas phase, atoms numbered as in the SMILES, hydrogens last, from a machine-learned potential, ±0.1 kcal/mol):

| conformer | shape | energy above the lowest (kcal/mol) |
| --- | --- | --- |
| 1 | C1-N2-C3-C4 -61°; N2 on C3 axial; C6 on C5 equatorial; C11 on C12 equatorial; Br15 on C14 axial | 0.00 |
| 2 | C1-N2-C3-C4 -169°; N2 on C3 axial; C6 on C5 equatorial; C11 on C12 equatorial; Br15 on C14 axial | 0.60 |
| 3 | C1-N2-C3-C4 -167° | 3.93 |
| 4 | C1-N2-C3-C4 -78° | 4.08 |
| 5 | C1-N2-C3-C4 59° | 4.16 |